A distorted molecule, computed forces (kJ/mol/nm, ±9) and positions (nm). Atoms in the order of the SMILES, hydrogens last

CC(C)OC(=O)CF

Energy above the relaxed shape: 436.1 kJ/mol

{"atoms": ["C", "C", "C", "O", "C", "O", "C", "F", "H", "H", "H", "H", "H", "H", "H", "H", "H"],
 "forces": [[-6544.0, 10531.0, 195.0], [985.0, -646.0, 2791.0], [4709.0, -4286.0, -6885.0], [-2250.0, 1827.0, 503.0], [5342.0, 473.0, -2932.0], [-3406.0, -180.0, 1980.0], [-650.0, -1564.0, 10675.0], [1120.0, -1281.0, -1738.0], [1480.0, -935.0, -2087.0], [-1240.0, -10003.0, 2489.0], [4745.0, 1669.0, 159.0], [-76.0, 745.0, 680.0], [448.0, -859.0, 1345.0], [-2580.0, 723.0, 827.0], [-882.0, 2399.0, -52.0], [-1977.0, -161.0, -1707.0], [775.0, 1548.0, -6245.0]],
 "positions": [[0.0632, -0.1413, 0.109], [-0.0093, -0.0902, -0.0182], [0.0635, -0.1539, -0.1176], [0.0146, 0.0478, -0.0395], [-0.0956, 0.1287, 0.013], [-0.1722, 0.0759, 0.0801], [-0.0538, 0.2765, -0.0221], [-0.1445, 0.367, 0.0465], [-0.0023, -0.0861, 0.2041], [0.047, -0.2241, 0.1415], [0.1492, -0.0987, 0.1263], [-0.1119, -0.1258, -0.0314], [0.0285, -0.1197, -0.2226], [0.1842, -0.1461, -0.1277], [0.066, -0.2736, -0.1133], [0.0457, 0.2848, 0.0457], [-0.0315, 0.2997, -0.1117]]}